Bond dissociation enthalpy by substituent (computed, gas phase, 298.15 K, ±0.5 kcal/mol):

| substituent | molecule | product | bond dissociation enthalpy (kcal/mol) |
| --- | --- | --- | --- |
| methyl | CCNC(=O)NC[N+](=O)[O-] | CCN[C]=O + [NH]C[N+](=O)[O-] | 94.8 |
| isopropyl | CC(C)CNC(=O)NC[N+](=O)[O-] | CC(C)CN[C]=O + [NH]C[N+](=O)[O-] | 95.0 |
| acetyl | CC(=O)CNC(=O)NC[N+](=O)[O-] | CC(=O)CN[C]=O + [NH]C[N+](=O)[O-] | 95.7 |
| carbamoyl | NC(=O)CNC(=O)NC[N+](=O)[O-] | NC(=O)CN[C]=O + [NH]C[N+](=O)[O-] | 95.8 |
| mercapto | O=C(NCS)NC[N+](=O)[O-] | O=[C]NCS + [NH]C[N+](=O)[O-] | 96.0 |
| benzyl | O=C(NCCc1ccccc1)NC[N+](=O)[O-] | O=[C]NCCc1ccccc1 + [NH]C[N+](=O)[O-] | 96.4 |
| hydroxy | O=C(NCO)NC[N+](=O)[O-] | O=[C]NCO + [NH]C[N+](=O)[O-] | 96.5 |
| acetoxy | CC(=O)OCNC(=O)NC[N+](=O)[O-] | CC(=O)OCN[C]=O + [NH]C[N+](=O)[O-] | 97.2 |

| substituent | molecule | product | bond dissociation enthalpy (kcal/mol) |
| --- | --- | --- | --- |
| H | O=C(O)c1ccc[nH]1 | O=C(O)c1[c]cc[nH]1 + [H] | 119.0 |
| trimethylsilyl | C[Si](C)(C)c1ccc(C(=O)O)[nH]1 | C[Si](C)(C)c1c[c]c(C(=O)O)[nH]1 + [H] | 119.9 |
| aminomethyl | NCc1ccc(C(=O)O)[nH]1 | NCc1c[c]c(C(=O)O)[nH]1 + [H] | 120.0 |
| benzyl | O=C(O)c1ccc(Cc2ccccc2)[nH]1 | O=C(O)c1[c]cc(Cc2ccccc2)[nH]1 + [H] | 120.1 |
| hydroxymethyl | O=C(O)c1ccc(CO)[nH]1 | O=C(O)c1[c]cc(CO)[nH]1 + [H] | 120.2 |
| methoxycarbonyl | COC(=O)c1ccc(C(=O)O)[nH]1 | COC(=O)c1c[c]c(C(=O)O)[nH]1 + [H] | 120.4 |
| chloromethyl | O=C(O)c1ccc(CCl)[nH]1 | O=C(O)c1[c]cc(CCl)[nH]1 + [H] | 120.5 |
| trifluoromethyl | O=C(O)c1ccc(C(F)(F)F)[nH]1 | O=C(O)c1[c]cc(C(F)(F)F)[nH]1 + [H] | 120.9 |

| substituent | molecule | product | bond dissociation enthalpy (kcal/mol) |
| --- | --- | --- | --- |
| isopropenyl | C#CCPCC(=C)C | C#CCP[CH]C(=C)C + [H] | 87.1 |
| methylthio | C#CCPCSC | C#CCP[CH]SC + [H] | 89.9 |
| chloro | C#CCPCCl | C#CCP[CH]Cl + [H] | 95.2 |
| hydroxymethyl | C#CCPCCO | C#CCP[CH]CO + [H] | 96.2 |
| benzyl | C#CCPCCc1ccccc1 | C#CCP[CH]Cc1ccccc1 + [H] | 96.6 |
| trifluoromethoxy | C#CCPCOC(F)(F)F | C#CCP[CH]OC(F)(F)F + [H] | 96.8 |
| difluoromethyl | C#CCPCC(F)F | C#CCP[CH]C(F)F + [H] | 98.2 |
| H | C#CCPC | C#CCP[CH2] + [H] | 98.8 |